## Computed bonds broken and formed (isolated molecules, 298.15 K, bond dissociation enthalpies in kJ/mol, ±2 kJ/mol)

CC(=O)OC1CCCCC1C(C)(C)C + hydrogen, [H][H] -> isobutane, CC(C)C + acetoxycyclohexane, CC(=O)OC1CCCCC1
Broken: C-C in CC(=O)OC1CCCCC1C(C)(C)C 348.1, H-H in hydrogen, [H][H] 435.4
Formed: C-H in isobutane, CC(C)C 404.9, C-H in acetoxycyclohexane, CC(=O)OC1CCCCC1 419.1
ΔH = 783.5 - 824.0 = -40.5 kJ/mol

O=CCN=CCCl + water, O -> O=CCN=CCO + hydrogen chloride, Cl
Broken: C-Cl in O=CCN=CCCl 299.0, O-H in water, O 496.4
Formed: C-O in O=CCN=CCO 352.9, Cl-H in hydrogen chloride, Cl 431.1
ΔH = 795.4 - 784.0 = 11.4 kJ/mol